Bond strengths (computed, gas phase, 298.15 K, from a machine-learned potential, ±3 kJ/mol)

**CC(C)(C)C1CC(C2CC2)CCC1C(=O)O**

{"bond": "C-C", "radicals_formed": "tert-butyl radical (C[C](C)C) + O=C(O)C1[CH]CC(C2CC2)CC1", "bond_dissociation_enthalpy_kj_per_mol": 342.2}
{"bond": "C-C", "radicals_formed": "methyl radical ([CH3]) + C[C](C)C1CC(C2CC2)CCC1C(=O)O", "bond_dissociation_enthalpy_kj_per_mol": 346.1}
{"bond": "C-C", "radicals_formed": "CC(C)(C)C1[CH]CCC(C2CC2)C1 + O=[C]O", "bond_dissociation_enthalpy_kj_per_mol": 372.7}
{"bond": "C-H", "radicals_formed": "CC(C)(C)C1CC(C2CC2)CC[C]1C(=O)O + hydrogen atom ([H])", "bond_dissociation_enthalpy_kj_per_mol": 379.9}
{"bond": "C-H", "radicals_formed": "CC(C)(C)[C]1CC(C2CC2)CCC1C(=O)O + hydrogen atom ([H])", "bond_dissociation_enthalpy_kj_per_mol": 397.4}
{"bond": "C-H", "radicals_formed": "CC(C)(C)C1C[C](C2CC2)CCC1C(=O)O + hydrogen atom ([H])", "bond_dissociation_enthalpy_kj_per_mol": 403.7}
{"bond": "C-H", "radicals_formed": "CC(C)(C)C1[CH]C(C2CC2)CCC1C(=O)O + hydrogen atom ([H])", "bond_dissociation_enthalpy_kj_per_mol": 409.1}
{"bond": "C-C", "radicals_formed": "CC(C)(C)C1C[CH]CCC1C(=O)O + [CH]1CC1", "bond_dissociation_enthalpy_kj_per_mol": 412.8}
{"bond": "C-H", "radicals_formed": "CC(C)(C)C1CC(C2CC2)C[CH]C1C(=O)O + hydrogen atom ([H])", "bond_dissociation_enthalpy_kj_per_mol": 414.7}
{"bond": "C-H", "radicals_formed": "CC(C)(C)C1CC(C2CC2)[CH]CC1C(=O)O + hydrogen atom ([H])", "bond_dissociation_enthalpy_kj_per_mol": 416.9}
{"bond": "C-H", "radicals_formed": "[CH2]C(C)(C)C1CC(C2CC2)CCC1C(=O)O + hydrogen atom ([H])", "bond_dissociation_enthalpy_kj_per_mol": 424.0}
{"bond": "C-H", "radicals_formed": "CC(C)(C)C1CC([C]2CC2)CCC1C(=O)O + hydrogen atom ([H])", "bond_dissociation_enthalpy_kj_per_mol": 445.6}
{"bond": "C-O", "radicals_formed": "CC(C)(C)C1CC(C2CC2)CCC1[C]=O + hydroxyl radical ([OH])", "bond_dissociation_enthalpy_kj_per_mol": 452.3}
{"bond": "O-H", "radicals_formed": "CC(C)(C)C1CC(C2CC2)CCC1C([O])=O + hydrogen atom ([H])", "bond_dissociation_enthalpy_kj_per_mol": 452.5}
{"bond": "C-H", "radicals_formed": "CC(C)(C)C1CC(C2[CH]C2)CCC1C(=O)O + hydrogen atom ([H])", "bond_dissociation_enthalpy_kj_per_mol": 455.6}

**CC(C)(C)C1CCC(C(=O)O)C(C(N)=O)C1**

{"bond": "C-C", "radicals_formed": "tert-butyl radical (C[C](C)C) + NC(=O)C1C[CH]CCC1C(=O)O", "bond_dissociation_enthalpy_kj_per_mol": 350.0}
{"bond": "C-C", "radicals_formed": "methyl radical ([CH3]) + C[C](C)C1CCC(C(=O)O)C(C(N)=O)C1", "bond_dissociation_enthalpy_kj_per_mol": 358.5}
{"bond": "C-C", "radicals_formed": "CC(C)(C)C1C[CH]C(C(=O)O)CC1 + N[C]=O", "bond_dissociation_enthalpy_kj_per_mol": 370.3}
{"bond": "C-H", "radicals_formed": "CC(C)(C)C1CC[C](C(=O)O)C(C(N)=O)C1 + hydrogen atom ([H])", "bond_dissociation_enthalpy_kj_per_mol": 375.7}
{"bond": "C-C", "radicals_formed": "CC(C)(C)C1CC[CH]C(C(N)=O)C1 + O=[C]O", "bond_dissociation_enthalpy_kj_per_mol": 394.3}
{"bond": "C-H", "radicals_formed": "CC(C)(C)C1CCC(C(=O)O)[C](C(N)=O)C1 + hydrogen atom ([H])", "bond_dissociation_enthalpy_kj_per_mol": 403.6}
{"bond": "C-H", "radicals_formed": "CC(C)(C)[C]1CCC(C(=O)O)C(C(N)=O)C1 + hydrogen atom ([H])", "bond_dissociation_enthalpy_kj_per_mol": 407.8}
{"bond": "C-H", "radicals_formed": "CC(C)(C)C1[CH]CC(C(=O)O)C(C(N)=O)C1 + hydrogen atom ([H])", "bond_dissociation_enthalpy_kj_per_mol": 413.4}
{"bond": "C-H", "radicals_formed": "CC(C)(C)C1[CH]C(C(N)=O)C(C(=O)O)CC1 + hydrogen atom ([H])", "bond_dissociation_enthalpy_kj_per_mol": 413.6}
{"bond": "C-H", "radicals_formed": "CC(C)(C)C1C[CH]C(C(=O)O)C(C(N)=O)C1 + hydrogen atom ([H])", "bond_dissociation_enthalpy_kj_per_mol": 416.3}
{"bond": "C-N", "radicals_formed": "CC(C)(C)C1CCC(C(=O)O)C([C]=O)C1 + amino radical ([NH2])", "bond_dissociation_enthalpy_kj_per_mol": 422.2}
{"bond": "C-H", "radicals_formed": "[CH2]C(C)(C)C1CCC(C(=O)O)C(C(N)=O)C1 + hydrogen atom ([H])", "bond_dissociation_enthalpy_kj_per_mol": 425.3}
{"bond": "C-O", "radicals_formed": "CC(C)(C)C1CCC([C]=O)C(C(N)=O)C1 + hydroxyl radical ([OH])", "bond_dissociation_enthalpy_kj_per_mol": 460.5}
{"bond": "O-H", "radicals_formed": "CC(C)(C)C1CCC(C([O])=O)C(C(N)=O)C1 + hydrogen atom ([H])", "bond_dissociation_enthalpy_kj_per_mol": 461.5}
{"bond": "N-H", "radicals_formed": "CC(C)(C)C1CCC(C(=O)O)C(C([NH])=O)C1 + hydrogen atom ([H])", "bond_dissociation_enthalpy_kj_per_mol": 474.6}

**CC(C)(C)C1CCC(C(F)(F)F)C(Cl)C1**

{"bond": "C-Cl", "radicals_formed": "CC(C)(C)C1C[CH]C(C(F)(F)F)CC1 + chlorine atom ([Cl])", "bond_dissociation_enthalpy_kj_per_mol": 347.3}
{"bond": "C-C", "radicals_formed": "tert-butyl radical (C[C](C)C) + FC(F)(F)C1CC[CH]CC1Cl", "bond_dissociation_enthalpy_kj_per_mol": 351.4}
{"bond": "C-C", "radicals_formed": "methyl radical ([CH3]) + C[C](C)C1CCC(C(F)(F)F)C(Cl)C1", "bond_dissociation_enthalpy_kj_per_mol": 358.9}
{"bond": "C-C", "radicals_formed": "CC(C)(C)C1CC[CH]C(Cl)C1 + F[C](F)F", "bond_dissociation_enthalpy_kj_per_mol": 402.6}
{"bond": "C-H", "radicals_formed": "CC(C)(C)C1CC[C](C(F)(F)F)C(Cl)C1 + hydrogen atom ([H])", "bond_dissociation_enthalpy_kj_per_mol": 406.2}
{"bond": "C-H", "radicals_formed": "CC(C)(C)C1CCC(C(F)(F)F)[C](Cl)C1 + hydrogen atom ([H])", "bond_dissociation_enthalpy_kj_per_mol": 406.7}
{"bond": "C-H", "radicals_formed": "CC(C)(C)[C]1CCC(C(F)(F)F)C(Cl)C1 + hydrogen atom ([H])", "bond_dissociation_enthalpy_kj_per_mol": 408.4}
{"bond": "C-H", "radicals_formed": "CC(C)(C)C1[CH]C(Cl)C(C(F)(F)F)CC1 + hydrogen atom ([H])", "bond_dissociation_enthalpy_kj_per_mol": 410.0}
{"bond": "C-H", "radicals_formed": "CC(C)(C)C1[CH]CC(C(F)(F)F)C(Cl)C1 + hydrogen atom ([H])", "bond_dissociation_enthalpy_kj_per_mol": 412.9}
{"bond": "C-H", "radicals_formed": "CC(C)(C)C1C[CH]C(C(F)(F)F)C(Cl)C1 + hydrogen atom ([H])", "bond_dissociation_enthalpy_kj_per_mol": 417.9}
{"bond": "C-H", "radicals_formed": "[CH2]C(C)(C)C1CCC(C(F)(F)F)C(Cl)C1 + hydrogen atom ([H])", "bond_dissociation_enthalpy_kj_per_mol": 425.0}
{"bond": "C-F", "radicals_formed": "CC(C)(C)C1CCC([C](F)F)C(Cl)C1 + fluorine atom ([F])", "bond_dissociation_enthalpy_kj_per_mol": 525.5}

**CC(C)(C)C1CCC(C(N)=O)C(C(C)(C)C)C1**

{"bond": "C-C", "radicals_formed": "CC(C)(C)C1C[CH]C(C(N)=O)CC1 + tert-butyl radical (C[C](C)C)", "bond_dissociation_enthalpy_kj_per_mol": 340.0}
{"bond": "C-C", "radicals_formed": "C[C](C)C1CC(C(C)(C)C)CCC1C(N)=O + methyl radical ([CH3])", "bond_dissociation_enthalpy_kj_per_mol": 344.8}
{"bond": "C-C", "radicals_formed": "tert-butyl radical (C[C](C)C) + CC(C)(C)C1C[CH]CCC1C(N)=O", "bond_dissociation_enthalpy_kj_per_mol": 349.8}
{"bond": "C-C", "radicals_formed": "CC(C)(C)C1[CH]CCC(C(C)(C)C)C1 + N[C]=O", "bond_dissociation_enthalpy_kj_per_mol": 350.0}
{"bond": "C-C", "radicals_formed": "methyl radical ([CH3]) + C[C](C)C1CCC(C(N)=O)C(C(C)(C)C)C1", "bond_dissociation_enthalpy_kj_per_mol": 357.8}
{"bond": "C-H", "radicals_formed": "CC(C)(C)C1CC[C](C(N)=O)C(C(C)(C)C)C1 + hydrogen atom ([H])", "bond_dissociation_enthalpy_kj_per_mol": 385.7}
{"bond": "C-H", "radicals_formed": "CC(C)(C)[C]1CC(C(C)(C)C)CCC1C(N)=O + hydrogen atom ([H])", "bond_dissociation_enthalpy_kj_per_mol": 393.3}
{"bond": "C-H", "radicals_formed": "CC(C)(C)C1[CH]C(C(C)(C)C)C(C(N)=O)CC1 + hydrogen atom ([H])", "bond_dissociation_enthalpy_kj_per_mol": 404.8}
{"bond": "C-N", "radicals_formed": "CC(C)(C)C1CCC([C]=O)C(C(C)(C)C)C1 + amino radical ([NH2])", "bond_dissociation_enthalpy_kj_per_mol": 406.7}
{"bond": "C-H", "radicals_formed": "CC(C)(C)[C]1CCC(C(N)=O)C(C(C)(C)C)C1 + hydrogen atom ([H])", "bond_dissociation_enthalpy_kj_per_mol": 407.4}
{"bond": "C-H", "radicals_formed": "CC(C)(C)C1C[CH]C(C(N)=O)C(C(C)(C)C)C1 + hydrogen atom ([H])", "bond_dissociation_enthalpy_kj_per_mol": 411.6}
{"bond": "C-H", "radicals_formed": "CC(C)(C)C1[CH]CC(C(N)=O)C(C(C)(C)C)C1 + hydrogen atom ([H])", "bond_dissociation_enthalpy_kj_per_mol": 411.8}
{"bond": "C-H", "radicals_formed": "[CH2]C(C)(C)C1CC(C(C)(C)C)CCC1C(N)=O + hydrogen atom ([H])", "bond_dissociation_enthalpy_kj_per_mol": 420.7}
{"bond": "C-H", "radicals_formed": "[CH2]C(C)(C)C1CCC(C(N)=O)C(C(C)(C)C)C1 + hydrogen atom ([H])", "bond_dissociation_enthalpy_kj_per_mol": 424.5}
{"bond": "N-H", "radicals_formed": "CC(C)(C)C1CCC(C([NH])=O)C(C(C)(C)C)C1 + hydrogen atom ([H])", "bond_dissociation_enthalpy_kj_per_mol": 466.6}